Computed bonds broken and formed (gas phase, 298.15 K, bond dissociation enthalpies in kJ/mol, machine-learned potential, ±2 kJ/mol)

C=CCC=CCN + ClCl → C=CCC=CCl + NCCl: ΔH -108.4 kJ/mol
  broken: C-C in C=CCC=CCN 392.2, Cl-Cl in ClCl 242.0
  formed: C-Cl in C=CCC=CCl 399.8, C-Cl in NCCl 342.8

C=CCC=CCNC(C)=O + S → C=CS + CC=CCNC(C)=O: ΔH 12.9 kJ/mol
  broken: C-C in C=CCC=CCNC(C)=O 359.6, S-H in S 380.5
  formed: C-S in C=CS 360.7, C-H in CC=CCNC(C)=O 366.5

C=CCC=CNC(C)=O + OO → CC(=O)NC=CO + C=CCO: ΔH -224.3 kJ/mol
  broken: C-C in C=CCC=CNC(C)=O 366.7, O-O in OO 209.5
  formed: C-O in CC(=O)NC=CO 469.3, C-O in C=CCO 331.2